A distorted molecule, calculated positions (Å) and forces (eV/Å, ±0.009). Atoms in the order of the SMILES, hydrogens last

CC(=O)/C=N/C(=O)CCCl

Energy above the relaxed shape: 6.881 eV

| atom | x (Å) | y (Å) | z (Å) | Fx (eV/Å) | Fy (eV/Å) | Fz (eV/Å) |
| --- | --- | --- | --- | --- | --- | --- |
| C1 | 1.087 | 1.983 | -2.120 | -0.913 | -8.002 | 9.970 |
| C2 | 0.367 | 2.343 | -0.712 | 0.177 | -1.425 | -0.777 |
| O3 | 0.334 | 3.442 | -0.203 | 0.010 | -1.071 | -0.391 |
| C4 | -0.513 | 1.060 | -0.005 | 3.384 | 17.560 | 3.290 |
| N5 | -0.504 | 0.032 | -0.417 | -1.717 | -15.206 | -6.067 |
| C6 | -1.494 | -0.883 | 0.274 | 26.450 | -4.698 | -0.819 |
| O7 | -2.504 | -0.738 | 0.383 | -24.150 | 3.695 | 1.891 |
| C8 | -0.637 | -2.103 | 0.900 | 1.373 | 0.943 | -6.019 |
| C9 | 0.778 | -1.814 | 1.506 | -3.920 | 1.472 | -1.399 |
| Cl10 | 0.485 | -0.653 | 2.870 | 0.344 | -0.582 | 0.025 |
| H11 | 0.431 | 1.378 | -2.488 | -4.486 | -2.292 | -3.923 |
| H12 | 1.517 | 2.733 | -2.383 | 4.725 | 8.387 | -4.266 |
| H13 | 1.774 | 1.033 | -1.874 | -0.438 | 2.425 | -0.034 |
| H14 | -0.899 | 1.551 | 0.826 | -1.644 | 0.323 | 1.933 |
| H15 | -1.354 | -2.565 | 1.412 | -2.237 | -2.166 | 2.889 |
| H16 | -0.569 | -2.801 | -0.166 | 0.369 | 1.663 | 2.889 |
| H17 | 1.063 | -2.803 | 1.822 | 1.440 | 0.319 | 0.107 |
| H18 | 1.154 | -1.136 | 0.710 | 1.233 | -1.348 | 0.702 |